Geometry and vibrations (calculated, isolated molecules, Å, at the energy minimum):

CP(C)c1nc(CN)c(N)cc1OCC(F)(F)F, C10H15F3N3OP

Vibrational wavenumbers, cm⁻¹: 26, 33, 48, 63, 70, 93, 122, 137, 158, 176, 186, 209, 216, 233, 242, 265, 266, 311, 325, 359, 373, 379, 412, 437, 463, 475, 545, 546, 557, 607, 623, 672, 690, 697, 732, 736, 761, 773, 810, 833, 856, 880, 881, 888, 922, 971, 1002, 1006, 1050, 1077, 1133, 1147, 1172, 1203, 1206, 1225, 1265, 1285, 1306, 1312, 1315, 1327, 1328, 1344, 1415, 1457, 1459, 1463, 1468, 1473, 1484, 1489, 1508, 1509, 1616, 1632, 1654, 1668, 3028, 3031, 3035, 3036, 3077, 3092, 3115, 3124, 3142, 3143, 3190, 3485, 3498, 3584, 3639
Zero-point energy: 671.6 kJ/mol
Entropy at 298.15 K (vibrations below 60 cm^-1 counted as 60): 595.0 J/(mol K)
Rotational constants (GHz): 0.535, 0.221, 0.166

33
C10H15F3N3OP
C 0.64 -2.27 2.28
P 0.84 -2.39 0.46
C -0.55 -3.52 0.09
C 0.06 -0.80 -0.05
N -1.07 -0.82 -0.76
C -1.62 0.32 -1.20
C -2.92 0.21 -1.95
N -2.80 0.83 -3.28
C -1.04 1.57 -0.95
N -1.66 2.73 -1.39
C 0.15 1.61 -0.22
C 0.69 0.42 0.23
O 1.85 0.33 0.95
C 2.51 1.53 1.25
C 3.74 1.17 2.05
F 3.42 0.53 3.18
F 4.58 0.40 1.37
F 4.38 2.29 2.39
H 0.92 -3.22 2.72
H 1.31 -1.50 2.68
H -0.39 -2.03 2.56
H -0.30 -4.50 0.50
H -0.67 -3.63 -0.99
H -1.49 -3.17 0.51
H -3.69 0.76 -1.41
H -3.19 -0.84 -1.97
H -2.14 0.31 -3.83
H -3.69 0.77 -3.76
H -1.07 3.54 -1.39
H -2.15 2.59 -2.26
H 0.62 2.56 -0.02
H 1.89 2.19 1.85
H 2.84 2.05 0.35

CP(C)c1nc(CN)ccc1NS(=O)(=O)C1CCCC1, C13H22N3O2PS

Vibrational wavenumbers, cm⁻¹: 20, 26, 34, 48, 52, 57, 90, 98, 114, 136, 179, 190, 198, 206, 220, 232, 243, 268, 277, 289, 297, 317, 356, 398, 403, 427, 444, 484, 513, 545, 569, 582, 634, 644, 669, 686, 702, 726, 734, 765, 821, 836, 838, 849, 878, 884, 889, 903, 918, 922, 926, 929, 941, 949, 954, 977, 998, 1038, 1055, 1097, 1104, 1115, 1151, 1157, 1164, 1189, 1203, 1237, 1255, 1263, 1269, 1282, 1296, 1302, 1308, 1323, 1330, 1348, 1354, 1356, 1367, 1376, 1394, 1415, 1447, 1460, 1470, 1472, 1484, 1488, 1491, 1494, 1498, 1500, 1518, 1611, 1626, 1668, 3033, 3035, 3041, 3046, 3051, 3059, 3066, 3082, 3099, 3101, 3109, 3118, 3127, 3129, 3131, 3131, 3134, 3190, 3222, 3487, 3492, 3575
Zero-point energy: 919.4 kJ/mol
Entropy at 298.15 K (vibrations below 60 cm^-1 counted as 60): 640.2 J/(mol K)
Rotational constants (GHz): 0.419, 0.190, 0.173

42
C13H22N3O2PS
C 1.53 2.05 1.64
P 2.18 0.38 1.28
C 2.90 -0.04 2.91
C 0.60 -0.58 1.42
N -0.14 -0.39 2.52
C -1.28 -1.06 2.67
C -2.06 -0.78 3.93
N -2.36 0.63 4.16
C -1.73 -1.97 1.71
C -0.97 -2.19 0.57
C 0.21 -1.47 0.41
N 1.04 -1.66 -0.72
S 0.43 -1.64 -2.26
O -0.52 -2.70 -2.37
O 1.58 -1.59 -3.10
C -0.46 -0.11 -2.40
C -1.09 -0.01 -3.82
C -0.75 1.40 -4.29
C 0.62 1.67 -3.66
C 0.45 1.12 -2.24
H 2.37 2.72 1.80
H 0.96 2.42 0.79
H 0.90 2.04 2.52
H 3.76 0.61 3.09
H 2.16 0.11 3.70
H 3.24 -1.07 2.91
H -2.99 -1.34 3.92
H -1.48 -1.14 4.78
H -1.50 1.15 4.11
H -2.94 0.98 3.41
H -2.65 -2.51 1.86
H -1.28 -2.90 -0.18
H 1.91 -1.14 -0.68
H -1.23 -0.16 -1.62
H -0.61 -0.74 -4.48
H -2.15 -0.23 -3.80
H -0.75 1.49 -5.37
H -1.48 2.11 -3.89
H 1.38 1.09 -4.18
H 0.91 2.71 -3.67
H 1.40 0.89 -1.75
H -0.07 1.85 -1.62